Enthalpies of isomers (computed, gas phase, 298.15 K)

C6H10O3S (±0.2 kcal/mol):

isomer: ΔH relative to the lowest isomer listed (kcal/mol)
CO[C@H]1C[C@@H](SC)OC1=O: 0.9
CO[C@H]1C[C@H](SC)OC1=O: 0.0

C16H19FN3OPS (±0.3 kcal/mol):

NC(=O)[C@H](F)[P@](CCc1cc2c(nn1)CCCC2)c1cccs1: 1.1
NC(=O)[C@H](F)[P@@](CCc1cc2c(nn1)CCCC2)c1cccs1: 0.0

C5H7FO (±0.17 kcal/mol):

CC(=O)C/C=C/F: 1.2
CC(=O)C/C=C\F: 0.0

C4H9NO2 (±0.17 kcal/mol):

COC/N=C\CO: 6.2
COC/N=C/CO: 0.0

C18H30N2O3 (±0.3 kcal/mol):

CO[C@]1(NCC2CC2)CC[C@H]1NC(=O)[C@@H]1CO[C@H]2CCCC[C@@H]12: 1.9
CO[C@]1(NCC2CC2)CC[C@H]1NC(=O)[C@@H]1CO[C@@H]2CCCC[C@@H]21: 1.1
CO[C@]1(NCC2CC2)CC[C@H]1NC(=O)[C@H]1CO[C@@H]2CCCC[C@@H]21: 0.5
CO[C@]1(NCC2CC2)CC[C@H]1NC(=O)[C@@H]1CO[C@H]2CCCC[C@H]12: 0.0

C3H10NO4P (±0.4 kcal/mol):

COP(=O)(OC)OCN: 24.0
CO[P@](=O)(O)OCCN: 13.4
CN(C)COP(=O)(O)O: 10.9
NCCCOP(=O)(O)O: 0.0

C12H13F3N6O (±0.3 kcal/mol):

FC(F)(F)CC[C@H]1Cc2ncnnc2[C@H]1NCc1nnco1: 2.4
FC(F)(F)CC[C@H]1Cc2ncnnc2[C@@H]1NCc1nnco1: 0.0

C7H8BN7O4S (±0.3 kcal/mol):

ON/C(=C/B(O)O)c1cnnc(OCc2nnns2)n1: 3.0
ON/C(=C\B(O)O)c1cnnc(OCc2nnns2)n1: 0.0